# Geometry and vibrations of C=CCC[C@H](Br)C=C, C7H11Br (calculated, gas phase, Å, at the energy minimum)

19
C=CCC[C@H](Br)C=C
C 1.6916 -1.9514 1.1945
C 1.3011 -1.6708 -0.0481
C -0.1201 -1.7092 -0.5169
C -0.6342 -0.3246 -0.9131
C -0.6334 0.6868 0.2197
Br -1.8975 0.1033 1.6198
C -1.0311 2.0520 -0.2137
C -0.2731 3.1279 -0.0085
H 0.9753 -2.2452 1.9510
H 2.7309 -1.8959 1.4849
H 2.0445 -1.3694 -0.7804
H -0.7548 -2.1269 0.2648
H -0.2005 -2.3632 -1.3875
H -1.6427 -0.4014 -1.3227
H 0.0037 0.0879 -1.7011
H 0.3277 0.7046 0.7279
H -1.9788 2.1357 -0.7332
H -0.5786 4.1044 -0.3543
H 0.6700 3.0554 0.5168

Harmonic vibrations (cm^-1): 38, 72, 87, 127, 180, 247, 286, 319, 396, 420, 454, 585, 651, 709, 847, 874, 943, 944, 957, 967, 1013, 1019, 1034, 1100, 1117, 1162, 1206, 1251, 1260, 1314, 1320, 1329, 1360, 1394, 1458, 1464, 1477, 1494, 1687, 1694, 3022, 3042, 3080, 3097, 3115, 3133, 3144, 3146, 3164, 3235, 3242
Zero-point energy: 101.0 kcal/mol
Entropy at 298.15 K (vibrations below 60 cm^-1 counted as 60): 414.0 J/(mol K)
Rotational constants (GHz): 1.516, 0.978, 0.730